# Enthalpies of isomers of C8H8O2 (calculated, isolated molecules, 298.15 K, machine-learned potential, ±0.2 kcal/mol)

| isomer | relative enthalpy (kcal/mol) |
| --- | --- |
| O=C(O)[C@H]1[C@H]2C=CC=C[C@H]21 | 5.8 |
| O=C(O)[C@@H]1[C@H]2C=CC=C[C@H]21 | 0.0 |